Molecules relaxed and distorted, calculated positions (Å). Atoms in the order of the SMILES, hydrogens last

OC[C@H]1N[C@H]1Cc1ccccc1:

640 meV higher:
atom x y z
O1 -1.962 -0.145 -1.671
C2 -1.455 -1.462 -1.556
C3 -1.556 -1.935 -0.073
N4 -0.617 -3.101 0.257
C5 -0.261 -1.759 0.749
C6 1.013 -1.086 0.294
C7 0.919 0.414 0.393
C8 0.918 1.210 -0.752
C9 0.787 2.594 -0.660
C10 0.657 3.200 0.582
C11 0.665 2.416 1.733
C12 0.797 1.036 1.638
H13 -1.389 0.437 -1.163
H14 -2.124 -2.089 -2.144
H15 -0.458 -1.546 -1.999
H16 -2.413 -1.925 0.343
H17 -0.001 -3.331 -0.518
H18 -0.470 -1.636 1.804
H19 1.245 -1.369 -0.733
H20 1.835 -1.449 0.913
H21 1.026 0.745 -1.725
H22 0.789 3.194 -1.560
H23 0.555 4.273 0.657
H24 0.573 2.881 2.704
H25 0.808 0.436 2.538

Relaxed:
atom x y z
O1 -1.962 -0.145 -1.671
C2 -1.455 -1.462 -1.556
C3 -1.439 -1.936 -0.131
N4 -0.617 -3.101 0.257
C5 -0.261 -1.759 0.749
C6 1.013 -1.086 0.294
C7 0.919 0.414 0.393
C8 0.918 1.210 -0.752
C9 0.787 2.594 -0.660
C10 0.657 3.200 0.582
C11 0.665 2.416 1.733
C12 0.797 1.036 1.638
H13 -1.389 0.437 -1.163
H14 -2.124 -2.089 -2.144
H15 -0.458 -1.546 -1.999
H16 -2.413 -1.925 0.343
H17 -0.001 -3.331 -0.518
H18 -0.470 -1.636 1.804
H19 1.245 -1.369 -0.733
H20 1.835 -1.449 0.913
H21 1.026 0.745 -1.725
H22 0.789 3.194 -1.560
H23 0.555 4.273 0.657
H24 0.573 2.881 2.704
H25 0.808 0.436 2.538

N#CC/C=C\C=C\C(F)(F)F:

Relaxed:
atom x y z
N1 -3.060 0.493 -3.126
C2 -2.047 0.761 -2.638
C3 -0.753 1.075 -2.025
C4 0.108 -0.152 -1.920
C5 0.591 -0.684 -0.790
C6 0.357 -0.189 0.556
C7 0.876 -0.782 1.635
C8 0.636 -0.289 3.020
F9 1.790 0.015 3.632
F10 -0.132 0.801 3.056
F11 0.039 -1.225 3.770
H12 -0.262 1.822 -2.650
H13 -0.935 1.535 -1.056
H14 0.343 -0.635 -2.860
H15 1.206 -1.571 -0.870
H16 -0.261 0.686 0.699
H17 1.501 -1.662 1.568

8242 meV higher:
atom x y z
N1 -2.957 0.564 -3.004
C2 -1.829 0.753 -2.684
C3 -0.884 1.197 -2.057
C4 0.046 -0.204 -1.952
C5 0.372 -0.681 -0.763
C6 0.307 -0.481 0.579
C7 0.882 -0.812 1.645
C8 0.373 -0.121 2.981
F9 2.049 0.125 3.525
F10 -0.086 1.068 3.112
F11 -0.107 -1.106 3.782
H12 -0.191 1.887 -2.658
H13 -0.871 1.489 -1.061
H14 0.117 -0.589 -2.709
H15 1.249 -1.646 -0.926
H16 -0.164 0.663 0.623
H17 1.443 -1.717 1.656

N#CCCN=C=N:

5277 meV higher:
atom x y z
N1 -2.186 0.667 -1.039
C2 -1.157 0.007 -1.200
C3 0.083 -0.615 -1.395
C4 0.975 -0.184 -0.137
N5 0.653 -0.388 1.002
C6 -0.085 0.417 1.768
N7 -0.424 0.946 2.733
H8 0.022 -1.741 -1.131
H9 0.432 -0.617 -2.189
H10 1.151 0.963 -0.428
H11 2.078 -0.740 -0.462
H12 -1.497 1.330 2.421

Relaxed:
atom x y z
N1 -2.148 0.688 -0.984
C2 -1.170 0.097 -1.162
C3 0.092 -0.625 -1.313
C4 1.092 -0.189 -0.241
N5 0.574 -0.505 1.078
C6 -0.051 0.293 1.760
N7 -0.551 1.047 2.583
H8 -0.105 -1.691 -1.220
H9 0.497 -0.436 -2.307
H10 1.305 0.876 -0.344
H11 2.015 -0.743 -0.385
H12 -1.551 1.189 2.535

CO/C=C(/C)OC(C)=O:

Relaxed:
atom x y z
C1 -0.868 -1.302 2.235
O2 -0.951 -1.220 0.819
C3 -1.390 -0.006 0.396
C4 -0.787 0.655 -0.590
C5 -1.239 1.944 -1.173
O6 0.340 0.115 -1.205
C7 1.454 -0.046 -0.440
C8 2.504 -0.782 -1.214
O9 1.559 0.345 0.688
H10 -0.609 -2.328 2.476
H11 -1.830 -1.054 2.692
H12 -0.100 -0.625 2.608
H13 -2.271 0.400 0.879
H14 -0.470 2.705 -1.046
H15 -2.151 2.282 -0.684
H16 -1.434 1.837 -2.239
H17 2.222 -1.833 -1.262
H18 2.563 -0.404 -2.231
H19 3.458 -0.685 -0.709

533 meV higher:
atom x y z
C1 -0.868 -1.302 2.235
O2 -0.951 -1.220 0.819
C3 -1.390 -0.006 0.396
C4 -0.787 0.655 -0.590
C5 -1.239 1.944 -1.173
O6 0.340 0.115 -1.205
C7 1.462 -0.014 -0.349
C8 2.504 -0.782 -1.214
O9 1.559 0.345 0.688
H10 -0.609 -2.328 2.476
H11 -1.830 -1.054 2.692
H12 -0.100 -0.625 2.608
H13 -2.271 0.400 0.879
H14 -0.470 2.705 -1.046
H15 -2.151 2.282 -0.684
H16 -1.434 1.837 -2.239
H17 2.222 -1.833 -1.262
H18 2.563 -0.404 -2.231
H19 3.458 -0.685 -0.709

O=C=C(O)CC(F)(F)F:

422 meV higher:
atom x y z
O1 -1.805 2.528 -0.022
C2 -0.908 1.760 -0.147
C3 0.142 0.923 -0.334
O4 1.402 1.437 -0.313
C5 -0.169 -0.595 -0.381
C6 0.026 -1.305 0.847
F7 -0.786 -0.818 1.816
F8 -0.147 -2.586 0.640
F9 1.291 -1.158 1.242
H10 1.671 1.573 -1.214
H11 -1.199 -0.665 -0.773
H12 0.505 -0.918 -1.182

Relaxed:
atom x y z
O1 -1.787 2.536 -0.047
C2 -0.911 1.783 -0.186
C3 0.078 0.920 -0.365
O4 1.380 1.401 -0.302
C5 -0.179 -0.547 -0.466
C6 0.067 -1.295 0.826
F7 -0.747 -0.873 1.798
F8 -0.160 -2.604 0.655
F9 1.319 -1.161 1.261
H10 1.687 1.569 -1.197
H11 -1.213 -0.740 -0.748
H12 0.465 -0.989 -1.227

CO[C@H](CC(F)F)N=O:

Relaxed:
atom x y z
C1 -0.771 1.625 1.487
O2 0.016 0.528 1.045
C3 0.053 0.426 -0.336
C4 0.780 -0.847 -0.711
C5 0.082 -2.061 -0.157
F6 -1.175 -2.144 -0.675
F7 0.749 -3.178 -0.543
N8 0.850 1.576 -0.901
O9 0.657 1.721 -2.082
H10 -1.797 1.529 1.125
H11 -0.765 1.600 2.571
H12 -0.350 2.571 1.144
H13 -0.945 0.473 -0.785
H14 0.825 -0.938 -1.796
H15 1.793 -0.815 -0.311
H16 -0.002 -2.065 0.926

2705 meV higher:
atom x y z
C1 -0.776 1.563 1.489
O2 0.031 0.418 0.972
C3 -0.048 0.324 -0.363
C4 0.921 -0.877 -0.692
C5 0.127 -2.118 -0.151
F6 -1.211 -2.187 -0.650
F7 0.695 -3.185 -0.636
N8 0.772 1.454 -0.949
O9 0.622 1.637 -2.116
H10 -1.686 1.522 1.127
H11 -0.698 1.490 2.438
H12 -0.376 2.477 1.131
H13 -0.867 0.409 -0.711
H14 0.971 -0.969 -1.844
H15 1.784 -0.708 -0.267
H16 0.073 -2.031 0.990